Bonds broken and formed (computed, isolated molecules, 298.15 K, bond dissociation enthalpies in kJ/mol, from a machine-learned potential, ±2 kJ/mol)

Cc1ccc(C(C)(O)C#N)cc1 + ammonia, N → methylamine, CN + Cc1ccc(C(O)C#N)cc1; broken C-C in Cc1ccc(C(C)(O)C#N)cc1 289.7, N-H in ammonia, N 448.6; formed C-N in methylamine, CN 352.4, C-H in Cc1ccc(C(O)C#N)cc1 314.9; ΔH 738.3 - 667.3 = 71.0 kJ/mol

N#CC(O)(CB(O)O)OC(F)(F)F + hydrogen, [H][H] → fluoroform, FC(F)F + N#CC(O)(O)CB(O)O; broken C-O in N#CC(O)(CB(O)O)OC(F)(F)F 421.4, H-H in hydrogen, [H][H] 435.4; formed C-H in fluoroform, FC(F)F 446.1, O-H in N#CC(O)(O)CB(O)O 459.2; ΔH 856.8 - 905.3 = -48.5 kJ/mol